Geometry and vibrations (calculated, gas phase, Å, at the energy minimum)

CC(C)(C)C(=O)CC(=O)CCO, C9H16O3

28
CC(C)(C)C(=O)CC(=O)CCO
H -1.3864 0.2027 -1.2493
C -0.6495 -1.5544 -0.3020
H 1.8994 1.9440 1.4695
H -1.2602 2.3614 -1.4463
C 0.6471 0.5578 -0.5244
C 0.3490 -2.6689 -0.4591
H -1.7180 -3.7537 0.7109
H -1.1355 2.5987 1.5833
C -0.8219 1.6418 1.1655
H 0.2115 -3.0894 -1.4596
H 1.1621 3.5181 1.1357
C -0.3485 2.7779 -1.0206
C 0.1932 -3.7510 0.5923
C -0.4383 -0.3165 -1.1576
C 1.4563 2.5660 0.6942
H -0.5939 3.7533 -0.6007
O 1.7926 0.1646 -0.5148
H 0.9600 -4.5097 0.4511
H 0.3724 2.9285 -1.8247
H -0.0714 -0.6109 -2.1405
H -1.7039 1.1351 0.7771
H 2.2196 2.7513 -0.0592
H 0.3305 -3.3167 1.5866
C 0.2349 1.8908 0.0850
O -1.5813 -1.6136 0.4749
H 1.3488 -2.2277 -0.4431
O -1.0516 -4.4142 0.5006
H -0.4170 1.0348 1.9753

Vibrational wavenumbers, cm⁻¹: 28, 42, 63, 67, 148, 169, 186, 207, 229, 247, 259, 282, 319, 348, 368, 374, 438, 457, 512, 522, 567, 614, 678, 744, 808, 853, 907, 945, 956, 961, 968, 972, 1013, 1040, 1066, 1084, 1104, 1132, 1210, 1218, 1246, 1258, 1264, 1283, 1329, 1399, 1404, 1405, 1409, 1434, 1435, 1450, 1473, 1486, 1489, 1491, 1508, 1513, 1514, 1525, 1741, 1764, 3024, 3035, 3035, 3037, 3045, 3077, 3083, 3109, 3111, 3113, 3120, 3123, 3126, 3133, 3162, 3808
Zero-point energy: 151.6 kcal/mol
Entropy at 298.15 K (vibrations below 60 cm^-1 counted as 60): 490.4 J/(mol K)
Rotational constants (GHz): 1.953, 0.460, 0.433

CC(=O)O/C=C\CF, C5H7FO2

15
CC(=O)O/C=C\CF
H -1.1137 1.7214 -0.2582
H 2.6392 1.2096 2.2422
H -2.4747 0.2473 -1.6568
O 0.5669 2.2706 1.1570
H 1.7861 -0.3546 2.2573
H -2.0764 -2.2279 -0.9476
C -1.2918 -1.5929 -1.3584
C 0.9116 1.1315 1.0188
H 2.7543 0.0897 0.8602
F -1.2207 -1.8710 -2.7208
O 0.2382 0.2264 0.2481
C -1.6024 -0.1519 -1.1602
C -0.8856 0.6790 -0.4107
C 2.1068 0.4825 1.6409
H -0.3378 -1.8598 -0.9118

Vibrational wavenumbers, cm⁻¹: 36, 47, 76, 130, 140, 266, 308, 410, 530, 595, 610, 661, 776, 925, 967, 983, 1010, 1050, 1071, 1072, 1161, 1254, 1258, 1284, 1380, 1411, 1440, 1480, 1487, 1520, 1730, 1825, 3066, 3068, 3135, 3144, 3187, 3205, 3243
Zero-point energy: 72.8 kcal/mol
Entropy at 298.15 K (vibrations below 60 cm^-1 counted as 60): 396.0 J/(mol K)
Rotational constants (GHz): 5.251, 0.882, 0.784

CC(=O)[C@H]1CC[C@H]2CO[C@H](S)CC[C@H]2C1, C12H20O2S

35
CC(=O)[C@H]1CC[C@H]2CO[C@H](S)CC[C@H]2C1
H 0.7760 1.7532 -1.1808
S 3.5842 2.5576 -0.1530
H 0.2587 0.8584 1.6679
O 2.1329 0.6040 1.0708
H -1.2673 2.5382 0.0096
C -2.1213 0.5743 0.2946
C -2.8915 -1.8591 0.3859
H 4.0467 2.7820 1.0825
H -1.5680 1.6550 -1.4735
H -2.3593 -0.8029 -1.3435
H 1.0122 2.3383 1.0694
H -0.0499 -0.2683 -2.0787
C 0.3424 -0.3389 -1.0573
H -3.5526 -0.9680 2.2124
C 1.7737 -0.8995 -1.1514
C -2.9715 -1.8339 1.8929
C -0.5624 -1.3017 -0.2936
O -3.4851 -2.6977 -0.2589
H 4.0042 0.3164 0.5504
C 3.1396 0.8085 0.1125
H -1.9809 -1.7391 2.3376
H 1.8329 -1.5606 -2.0171
H 3.7772 -0.2437 -1.6356
H -0.2023 -1.3876 0.7371
H -3.1518 0.9322 0.2469
C 2.8446 0.1794 -1.2629
C -2.0209 -0.8274 -0.3044
H -1.8514 0.5407 1.3522
H 2.5413 0.9387 -1.9864
C 0.8916 1.2674 0.8820
H 1.9842 -1.5116 -0.2728
H -3.4549 -2.7404 2.2429
H -0.4976 -2.2973 -0.7385
C -1.2075 1.5477 -0.4474
C 0.2541 1.0856 -0.4920

Vibrational wavenumbers, cm⁻¹: 32, 41, 68, 116, 147, 162, 181, 215, 244, 263, 286, 301, 312, 340, 358, 372, 402, 427, 468, 497, 546, 564, 594, 603, 662, 717, 767, 797, 846, 865, 869, 888, 905, 942, 957, 968, 994, 1004, 1014, 1038, 1054, 1071, 1081, 1100, 1122, 1142, 1145, 1170, 1188, 1216, 1232, 1263, 1268, 1278, 1288, 1302, 1311, 1327, 1331, 1350, 1365, 1371, 1379, 1386, 1392, 1397, 1401, 1406, 1416, 1434, 1473, 1484, 1489, 1492, 1496, 1500, 1506, 1512, 1762, 2702, 2994, 3017, 3024, 3026, 3035, 3040, 3043, 3043, 3044, 3052, 3068, 3071, 3082, 3086, 3088, 3104, 3109, 3113, 3163
Zero-point energy: 192.4 kcal/mol
Entropy at 298.15 K (vibrations below 60 cm^-1 counted as 60): 504.6 J/(mol K)
Rotational constants (GHz): 1.285, 0.269, 0.256

CN(C)[C@H]1CCC[C@H]2[C@@H](C1)C[C@H]2Br, C11H20BrN

33
CN(C)[C@H]1CCC[C@H]2[C@@H](C1)C[C@H]2Br
H -0.4818 1.1817 3.5589
H -1.0299 1.2721 0.8303
H -2.4009 1.0149 -1.5774
H 1.9861 -1.3128 2.4396
C 0.6098 1.4332 -2.9055
C -0.9320 -0.6399 -0.1550
C 1.8597 -1.2950 0.2690
Br 0.0321 -0.9268 4.7090
H 2.1671 -0.2926 -1.5834
C 0.4919 0.1161 1.9143
H 1.6560 0.7777 -0.3013
H -1.9594 -0.6412 -0.5194
H -2.5599 0.2750 2.5593
H 0.2934 2.3792 -3.3398
H -1.7714 -1.3003 2.3273
C 1.4819 -0.2071 -0.7401
N -0.3103 1.0685 -1.8380
C -0.4044 0.1731 3.1660
H 2.9439 -1.2571 0.3799
C 0.0378 -0.2384 -1.2633
C -1.6204 -0.2215 2.3288
H -1.8420 0.2704 -3.0906
C 1.2181 -1.1940 1.6752
H -0.0284 -1.0091 -2.0544
H 1.6176 1.5621 -2.5235
H 0.5219 -2.0191 1.8335
H -1.8253 2.0314 -2.8866
C -0.8248 0.2312 1.0794
C -1.6635 1.0863 -2.3721
H -0.7192 -1.6761 0.1141
H 1.1813 0.9559 1.8340
H 0.6349 0.6774 -3.7077
H 1.6405 -2.2754 -0.1604

Vibrational wavenumbers, cm⁻¹: 38, 56, 97, 105, 161, 192, 232, 240, 268, 289, 304, 338, 350, 372, 400, 444, 496, 510, 574, 581, 624, 721, 768, 790, 834, 858, 895, 913, 930, 958, 982, 1000, 1038, 1055, 1065, 1073, 1085, 1094, 1107, 1118, 1154, 1161, 1178, 1190, 1203, 1229, 1244, 1257, 1273, 1277, 1280, 1285, 1303, 1312, 1327, 1343, 1348, 1381, 1382, 1401, 1403, 1409, 1440, 1472, 1490, 1491, 1495, 1500, 1502, 1511, 1514, 1521, 1533, 2885, 2930, 2940, 3032, 3041, 3049, 3057, 3066, 3070, 3072, 3080, 3089, 3089, 3093, 3096, 3099, 3121, 3136, 3138, 3147
Zero-point energy: 187.3 kcal/mol
Entropy at 298.15 K (vibrations below 60 cm^-1 counted as 60): 479.8 J/(mol K)
Rotational constants (GHz): 1.518, 0.259, 0.236

NCc1cccc(NCCc2ccccc2)c1, C15H18N2

35
NCc1cccc(NCCc2ccccc2)c1
H -1.6292 -2.8057 1.5851
H 2.7704 -1.0294 -1.4882
C 0.7296 -1.2915 -2.1401
H -1.1599 3.4650 -2.1778
N -0.8084 3.7432 3.1874
H 1.0261 -1.7641 -3.0784
C -1.5587 2.7494 2.4144
H 1.2718 -5.4561 -0.1155
H -2.5816 3.1116 2.3123
H -1.5998 1.8335 3.0046
C 0.6022 1.2321 -0.3340
C -0.5928 -2.0791 -0.1463
N 1.6281 0.2939 -0.4113
C -1.4109 3.1704 -0.0698
C 0.0033 1.4902 0.9055
C 0.1674 1.9591 -1.4471
C -0.8301 2.9176 -1.3054
C -0.8800 -3.0219 0.8361
C -0.2091 -4.2397 0.8531
C 1.0356 -3.5638 -1.0963
H -2.1944 3.9108 0.0264
H 1.6402 -0.3204 0.3880
H 1.7813 -3.7801 -1.8513
H 0.5986 1.7809 -2.4212
C 0.7494 -4.5096 -0.1183
H 0.3231 0.9187 1.7713
C 0.3689 -2.3380 -1.1240
C 1.8892 -0.4092 -1.6525
C -0.9891 2.4519 1.0500
H -0.4336 -4.9737 1.6137
H 2.1539 0.3145 -2.4234
H -0.1364 -0.6620 -2.3478
H -1.1182 -1.1320 -0.1557
H -0.7548 4.6055 2.6594
H 0.1479 3.4284 3.2970

Vibrational wavenumbers, cm⁻¹: 21, 28, 37, 45, 85, 104, 132, 200, 211, 254, 287, 318, 347, 354, 408, 414, 454, 476, 499, 522, 536, 589, 629, 644, 658, 713, 715, 743, 766, 788, 794, 856, 863, 876, 882, 888, 908, 932, 960, 966, 982, 990, 1006, 1011, 1019, 1041, 1050, 1097, 1103, 1108, 1138, 1156, 1172, 1189, 1197, 1200, 1211, 1234, 1258, 1304, 1330, 1346, 1348, 1363, 1370, 1371, 1391, 1395, 1454, 1487, 1490, 1498, 1504, 1529, 1534, 1552, 1631, 1639, 1653, 1657, 1667, 3043, 3051, 3054, 3092, 3099, 3104, 3141, 3166, 3169, 3172, 3185, 3189, 3194, 3206, 3206, 3489, 3571, 3581
Zero-point energy: 189.1 kcal/mol
Entropy at 298.15 K (vibrations below 60 cm^-1 counted as 60): 524.5 J/(mol K)
Rotational constants (GHz): 0.820, 0.259, 0.218

OC(O)(Cc1ccc(Cl)cc1)C(F)F, C9H9ClF2O2

23
OC(O)(Cc1ccc(Cl)cc1)C(F)F
O -1.1401 -0.1396 1.7913
C -1.4858 2.1351 1.8734
F -1.2750 2.2302 3.2102
C 1.5093 -0.1892 -0.8795
C 2.1359 -1.3181 -1.3891
H -0.6595 -0.8728 1.3918
H 2.1056 0.6385 -0.5229
C -0.5574 1.0988 -0.2246
C -0.0230 -2.3340 -1.7733
C 0.1168 -0.1103 -0.8108
C 1.3613 -2.3836 -1.8317
H -0.6087 -3.1695 -2.1266
H -0.0467 2.0119 -0.5221
Cl 2.1376 -3.7918 -2.4721
C -0.5783 1.0463 1.3026
H -2.5400 1.9272 1.7024
H 3.2126 -1.3776 -1.4444
O 0.7339 1.2233 1.7435
H -1.5881 1.1550 -0.5760
F -1.1742 3.3339 1.3317
H -1.7164 -1.1481 -1.2189
H 0.7160 1.2285 2.7059
C -0.6358 -1.1943 -1.2611

Vibrational wavenumbers, cm⁻¹: 37, 48, 61, 87, 143, 171, 237, 273, 304, 323, 340, 352, 400, 401, 418, 422, 465, 508, 563, 595, 643, 672, 708, 762, 823, 845, 854, 868, 929, 967, 986, 1016, 1038, 1098, 1119, 1123, 1130, 1145, 1181, 1200, 1234, 1265, 1316, 1323, 1343, 1364, 1388, 1393, 1440, 1472, 1485, 1532, 1620, 1647, 3066, 3120, 3130, 3179, 3199, 3213, 3215, 3785, 3805
Zero-point energy: 106.9 kcal/mol
Entropy at 298.15 K (vibrations below 60 cm^-1 counted as 60): 478.4 J/(mol K)
Rotational constants (GHz): 1.971, 0.237, 0.234